Geometry (calculated, isolated molecules, Å, at the energy minimum)

FC(F)ONc1nnn[nH]1, C2H3F2N5O

Rotational constants (GHz): 3.951, 0.755, 0.672

13
C2H3F2N5O
F -1.20 0.54 2.94
C -0.82 -0.24 1.94
F -1.85 -0.30 1.04
O 0.27 0.38 1.36
N 0.84 -0.54 0.43
C 0.72 -0.04 -0.87
N 1.67 -0.02 -1.76
N 1.08 0.44 -2.90
N -0.16 0.71 -2.70
N -0.42 0.40 -1.42
H -0.61 -1.25 2.27
H 1.82 -0.59 0.66
H -1.33 0.51 -1.01

FC(F)Oc1ccnnc1, C5H4F2N2O

Rotational constants (GHz): 3.311, 0.864, 0.779

14
C5H4F2N2O
F -1.28 0.73 -2.15
C -0.86 1.67 -1.30
F 0.40 1.98 -1.65
O -0.93 1.25 -0.00
C -0.22 0.14 0.39
C 0.60 -0.65 -0.39
C 1.21 -1.72 0.26
N 1.04 -2.02 1.54
N 0.24 -1.25 2.29
C -0.37 -0.21 1.73
H -1.49 2.56 -1.38
H 0.78 -0.46 -1.44
H 1.87 -2.38 -0.28
H -1.00 0.38 2.38

FC(F)Oc1ncns1, C3H2F2N2OS

Rotational constants (GHz): 3.746, 0.827, 0.733

11
C3H2F2N2OS
F 1.23 -0.73 2.07
C -0.07 -0.47 1.90
F -0.61 -0.23 3.09
O -0.21 0.72 1.18
C -0.09 0.61 -0.15
N 0.07 -0.50 -0.81
C 0.12 -0.18 -2.14
N 0.03 1.06 -2.52
S -0.16 1.99 -1.16
H -0.55 -1.30 1.40
H 0.25 -0.96 -2.87

FC(F)Sc1nccc2nn(C/C=C\c3ccno3)cc12, C13H10F2N4OS

Rotational constants (GHz): 0.408, 0.164, 0.125

31
C13H10F2N4OS
F -5.23 0.60 1.02
C -4.97 -0.40 0.16
F -5.84 -0.28 -0.86
S -3.31 -0.27 -0.54
C -2.40 -1.05 0.76
N -3.00 -1.52 1.81
C -2.25 -2.12 2.79
C -0.89 -2.27 2.76
C -0.23 -1.76 1.62
N 1.08 -1.77 1.32
N 1.13 -1.17 0.11
C 2.44 -0.94 -0.49
C 3.14 0.21 0.17
C 3.15 1.48 -0.24
C 2.50 2.07 -1.39
C 2.51 3.35 -1.86
C 1.67 3.31 -2.99
N 1.18 2.11 -3.20
O 1.71 1.32 -2.18
C -0.06 -0.76 -0.36
C -0.99 -1.14 0.60
H -5.10 -1.35 0.68
H -2.82 -2.48 3.63
H -0.36 -2.75 3.56
H 3.01 -1.86 -0.35
H 2.28 -0.77 -1.55
H 3.65 -0.03 1.10
H 3.70 2.21 0.36
H 3.05 4.19 -1.45
H 1.40 4.10 -3.67
H -0.13 -0.25 -1.31

FC(F)c1[nH]nc2ccccc12, C8H6F2N2

Rotational constants (GHz): 2.052, 0.662, 0.524

18
C8H6F2N2
F -1.27 2.99 1.82
C -0.17 2.31 1.40
F 0.59 3.19 0.68
C -0.58 1.16 0.57
N -1.84 1.02 0.12
N -2.06 -0.07 -0.62
C -0.86 -0.67 -0.65
C -0.51 -1.88 -1.30
C 0.78 -2.31 -1.19
C 1.76 -1.58 -0.46
C 1.45 -0.41 0.18
C 0.12 0.06 0.09
H 0.41 2.03 2.28
H -2.61 1.65 0.30
H -1.26 -2.43 -1.86
H 1.08 -3.23 -1.68
H 2.77 -1.97 -0.41
H 2.20 0.14 0.73

FC(F)c1[nH]nnc1/C=N/c1cccnc1, C9H7F2N5

Rotational constants (GHz): 1.102, 0.260, 0.223

23
C9H7F2N5
F 0.49 0.69 -4.22
C 0.34 0.86 -2.87
F 0.68 2.15 -2.61
C -1.08 0.62 -2.51
N -2.10 0.78 -3.37
N -3.28 0.52 -2.79
N -3.04 0.19 -1.56
C -1.69 0.23 -1.34
C -1.12 -0.09 -0.05
N 0.14 -0.03 0.13
C 0.65 -0.41 1.39
C 1.68 0.34 1.96
C 2.17 -0.05 3.19
C 1.64 -1.19 3.80
N 0.69 -1.94 3.24
C 0.21 -1.55 2.06
H 1.03 0.21 -2.34
H -2.06 1.04 -4.34
H -1.82 -0.38 0.74
H 2.06 1.21 1.44
H 2.96 0.50 3.68
H 2.01 -1.52 4.76
H -0.54 -2.19 1.60